## Conformers (computed, gas phase, atoms numbered as in the SMILES, hydrogens last, machine-learned potential, ±0.1 kcal/mol)

### C=C[C@H](Cl)CCN(C)C

{"conformer": "1", "shape": "C1-C2-C3-Cl4 -123°; C2-C3-C5-C6 -65°; C3-C5-C6-N7 -55°; C5-C6-N7-C8 170°", "delta_e_kcal_per_mol": 0.00}
{"conformer": "2", "shape": "C1-C2-C3-Cl4 -119°; C2-C3-C5-C6 -175°; C3-C5-C6-N7 56°; C5-C6-N7-C8 71°", "delta_e_kcal_per_mol": 0.12}
{"conformer": "3", "shape": "C1-C2-C3-Cl4 -117°; C2-C3-C5-C6 -66°; C3-C5-C6-N7 177°; C5-C6-N7-C8 -170°", "delta_e_kcal_per_mol": 1.56}
{"conformer": "4", "shape": "C1-C2-C3-Cl4 -119°; C2-C3-C5-C6 -176°; C3-C5-C6-N7 168°; C5-C6-N7-C8 -170°", "delta_e_kcal_per_mol": 1.58}
{"conformer": "5", "shape": "C1-C2-C3-Cl4 -116°; C2-C3-C5-C6 -64°; C3-C5-C6-N7 -169°; C5-C6-N7-C8 171°", "delta_e_kcal_per_mol": 1.65}

### CC(=O)N/C=C/C=C=O

{"conformer": "1", "shape": "C1-C2-N4-C5 -178°; C2-N4-C5-C6 180°; C5-C6-C7-C8 180°", "delta_e_kcal_per_mol": 0.00}
{"conformer": "2", "shape": "C1-C2-N4-C5 -180°; C2-N4-C5-C6 0°; C5-C6-C7-C8 179°", "delta_e_kcal_per_mol": 1.24}
{"conformer": "3", "shape": "C1-C2-N4-C5 0°; C2-N4-C5-C6 -180°; C5-C6-C7-C8 180°", "delta_e_kcal_per_mol": 1.70}
{"conformer": "4", "shape": "C1-C2-N4-C5 -178°; C2-N4-C5-C6 180°; C5-C6-C7-C8 -1°", "delta_e_kcal_per_mol": 1.86}
{"conformer": "5", "shape": "C1-C2-N4-C5 180°; C2-N4-C5-C6 1°; C5-C6-C7-C8 -29°", "delta_e_kcal_per_mol": 2.75}

### CC(=O)N/C=C\C=C=O

{"conformer": "1", "shape": "C1-C2-N4-C5 -178°; C2-N4-C5-C6 -180°; C5-C6-C7-C8 -180°", "delta_e_kcal_per_mol": 0.00}
{"conformer": "2", "shape": "C1-C2-N4-C5 178°; C2-N4-C5-C6 -180°; C5-C6-C7-C8 0°", "delta_e_kcal_per_mol": 0.75}
{"conformer": "3", "shape": "C1-C2-N4-C5 0°; C2-N4-C5-C6 -180°; C5-C6-C7-C8 180°", "delta_e_kcal_per_mol": 1.16}
{"conformer": "4", "shape": "C1-C2-N4-C5 0°; C2-N4-C5-C6 180°; C5-C6-C7-C8 2°", "delta_e_kcal_per_mol": 2.67}
{"conformer": "5", "shape": "C1-C2-N4-C5 172°; C2-N4-C5-C6 49°; C5-C6-C7-C8 170°", "delta_e_kcal_per_mol": 2.82}